Bond dissociation enthalpy by substituent, calculated (gas phase, 298.15 K, ±0.5 kcal/mol)

| substituent | molecule | product | bond dissociation enthalpy (kcal/mol) |
| --- | --- | --- | --- |
| cyano | CC(=O)NCC(C)CC#N | [CH2]NC(C)=O + C[CH]CC#N | 84.9 |
| dimethylamino | CC(=O)NCC(C)CN(C)C | [CH2]NC(C)=O + C[CH]CN(C)C | 84.3 |
| bromo | CC(=O)NCC(C)CBr | [CH2]NC(C)=O + C[CH]CBr | 80.5 |
| trifluoromethyl | CC(=O)NCC(C)CC(F)(F)F | [CH2]NC(C)=O + C[CH]CC(F)(F)F | 82.5 |
| H | CC(=O)NCC(C)C | [CH2]NC(C)=O + C[CH]C | 82.2 |
| methyl | CCC(C)CNC(C)=O | C[CH]CC + [CH2]NC(C)=O | 81.8 |
| methylthio | CSCC(C)CNC(C)=O | C[CH]CSC + [CH2]NC(C)=O | 81.9 |
| ethynyl | C#CCC(C)CNC(C)=O | C#CC[CH]C + [CH2]NC(C)=O | 84.3 |
| vinyl | C=CCC(C)CNC(C)=O | C=CC[CH]C + [CH2]NC(C)=O | 82.9 |
| nitro | CC(=O)NCC(C)C[N+](=O)[O-] | [CH2]NC(C)=O + C[CH]C[N+](=O)[O-] | 84.1 |
| amino | CC(=O)NCC(C)CN | [CH2]NC(C)=O + C[CH]CN | 84.9 |
| benzyl | CC(=O)NCC(C)CCc1ccccc1 | [CH2]NC(C)=O + C[CH]CCc1ccccc1 | 83.7 |
| phenyl | CC(=O)NCC(C)Cc1ccccc1 | [CH2]NC(C)=O + C[CH]Cc1ccccc1 | 84.2 |
| carbamoyl | CC(=O)NCC(C)CC(N)=O | [CH2]NC(C)=O + C[CH]CC(N)=O | 86.6 |
| carboxy | CC(=O)NCC(C)CC(=O)O | [CH2]NC(C)=O + C[CH]CC(=O)O | 83.6 |
| methoxycarbonyl | COC(=O)CC(C)CNC(C)=O | C[CH]CC(=O)OC + [CH2]NC(C)=O | 84.2 |
| cyclopropyl | CC(=O)NCC(C)CC1CC1 | [CH2]NC(C)=O + C[CH]CC1CC1 | 82.2 |
| acetoxy | CC(=O)NCC(C)COC(C)=O | [CH2]NC(C)=O + C[CH]COC(C)=O | 83.7 |
| aminomethyl | CC(=O)NCC(C)CCN | [CH2]NC(C)=O + C[CH]CCN | 83.5 |
| ethyl | CCCC(C)CNC(C)=O | C[CH]CCC + [CH2]NC(C)=O | 81.8 |
| tert-butyl | CC(=O)NCC(C)CC(C)(C)C | [CH2]NC(C)=O + C[CH]CC(C)(C)C | 80.9 |
| chloro | CC(=O)NCC(C)CCl | [CH2]NC(C)=O + C[CH]CCl | 82.3 |
| hydroxymethyl | CC(=O)NCC(C)CCO | [CH2]NC(C)=O + C[CH]CCO | 85.3 |
| acetamido | CC(=O)NCC(C)CNC(C)=O | [CH2]NC(C)=O + C[CH]CNC(C)=O | 88.0 |
| mercapto | CC(=O)NCC(C)CS | [CH2]NC(C)=O + C[CH]CS | 82.9 |
| acetyl | CC(=O)CC(C)CNC(C)=O | C[CH]CC(C)=O + [CH2]NC(C)=O | 84.9 |
| isopropyl | CC(=O)NCC(C)CC(C)C | [CH2]NC(C)=O + C[CH]CC(C)C | 81.9 |
| hydroxy | CC(=O)NCC(C)CO | [CH2]NC(C)=O + C[CH]CO | 87.2 |
| formyl | CC(=O)NCC(C)CC=O | [CH2]NC(C)=O + C[CH]CC=O | 83.6 |
| methoxy | COCC(C)CNC(C)=O | C[CH]COC + [CH2]NC(C)=O | 84.6 |
| fluoro | CC(=O)NCC(C)CF | [CH2]NC(C)=O + C[CH]CF | 83.3 |
| methylsulfonyl | CC(=O)NCC(C)CS(C)(=O)=O | [CH2]NC(C)=O + C[CH]CS(C)(=O)=O | 83.1 |

| substituent | molecule | product | bond dissociation enthalpy (kcal/mol) |
| --- | --- | --- | --- |
| methoxymethyl | COCNC(=O)NCc1ccccc1 | COC[NH] + O=[C]NCc1ccccc1 | 95.5 |
| cyclobutyl | O=C(NCc1ccccc1)NC1CCC1 | O=[C]NCc1ccccc1 + [NH]C1CCC1 | 93.9 |
| allyl | C=CCNC(=O)NCc1ccccc1 | C=CC[NH] + O=[C]NCc1ccccc1 | 94.8 |
| carboxymethyl | O=C(O)CNC(=O)NCc1ccccc1 | [NH]CC(=O)O + O=[C]NCc1ccccc1 | 94.8 |
| acetoxy | CC(=O)ONC(=O)NCc1ccccc1 | CC(=O)O[NH] + O=[C]NCc1ccccc1 | 80.0 |
| chloromethyl | O=C(NCCl)NCc1ccccc1 | O=[C]NCc1ccccc1 + [NH]CCl | 94.5 |
| benzyl | O=C(NCc1ccccc1)NCc1ccccc1 | O=[C]NCc1ccccc1 + [NH]Cc1ccccc1 | 95.6 |
| methoxycarbonyl | COC(=O)NC(=O)NCc1ccccc1 | COC([NH])=O + O=[C]NCc1ccccc1 | 105.1 |
| methyl | CNC(=O)NCc1ccccc1 | C[NH] + O=[C]NCc1ccccc1 | 93.9 |
| fluoromethyl | O=C(NCF)NCc1ccccc1 | O=[C]NCc1ccccc1 + [NH]CF | 94.2 |
| propargyl | C#CCNC(=O)NCc1ccccc1 | C#CC[NH] + O=[C]NCc1ccccc1 | 94.1 |
| H | NC(=O)NCc1ccccc1 | [NH2] + O=[C]NCc1ccccc1 | 97.0 |

| substituent | molecule | product | bond dissociation enthalpy (kcal/mol) |
| --- | --- | --- | --- |
| H | c1ccc(-c2cccs2)cc1 | [c]1ccccc1-c1cccs1 + [H] | 112.3 |
| dimethylphosphino | CP(C)c1ccc(-c2cccs2)cc1 | CP(C)c1c[c]c(-c2cccs2)cc1 + [H] | 112.1 |
| fluoro | Fc1ccc(-c2cccs2)cc1 | Fc1c[c]c(-c2cccs2)cc1 + [H] | 113.0 |
| 4-aminophenyl | Nc1ccc(-c2ccc(-c3cccs3)cc2)cc1 | Nc1ccc(-c2c[c]c(-c3cccs3)cc2)cc1 + [H] | 112.4 |
| methylthio | CSc1ccc(-c2cccs2)cc1 | CSc1c[c]c(-c2cccs2)cc1 + [H] | 112.5 |
| cyano | N#Cc1ccc(-c2cccs2)cc1 | N#Cc1c[c]c(-c2cccs2)cc1 + [H] | 112.9 |